Calculated bond lengths and angles (isolated molecules, atoms numbered as in the SMILES, hydrogens last)

CC(C)[C@@H]1C[C@@H](F)OC1=O

{"bond": "C1-C2", "length_angstrom": 1.524}
{"bond": "C2-C3", "length_angstrom": 1.523}
{"bond": "C2-C4", "length_angstrom": 1.529}
{"bond": "C4-C5", "length_angstrom": 1.525}
{"bond": "C5-C6", "length_angstrom": 1.516}
{"bond": "C6-F7", "length_angstrom": 1.377}
{"bond": "C6-O8", "length_angstrom": 1.400}
{"bond": "O8-C9", "length_angstrom": 1.375}
{"bond": "C9=O10", "length_angstrom": 1.191}
{"bond": "C9-C4", "length_angstrom": 1.517}

{"angle": "C1-C2-C3", "value_degrees": 111.0}
{"angle": "C1-C2-C4", "value_degrees": 112.8}
{"angle": "C3-C2-C4", "value_degrees": 110.2}
{"angle": "C2-C4-C5", "value_degrees": 117.9}
{"angle": "C2-C4-C9", "value_degrees": 112.5}
{"angle": "C5-C4-C9", "value_degrees": 102.4}
{"angle": "C4-C5-C6", "value_degrees": 101.9}
{"angle": "C5-C6-F7", "value_degrees": 109.6}
{"angle": "C5-C6-O8", "value_degrees": 106.6}
{"angle": "F7-C6-O8", "value_degrees": 108.2}
{"angle": "C6-O8-C9", "value_degrees": 110.0}
{"angle": "O8-C9-O10", "value_degrees": 121.7}
{"angle": "O8-C9-C4", "value_degrees": 109.4}
{"angle": "O10-C9-C4", "value_degrees": 128.9}

CC(C)[C@@H]1C[C@H](F)OC1=O

{"bond": "C1-C2", "length_angstrom": 1.523}
{"bond": "C2-C3", "length_angstrom": 1.523}
{"bond": "C2-C4", "length_angstrom": 1.537}
{"bond": "C4-C5", "length_angstrom": 1.529}
{"bond": "C5-C6", "length_angstrom": 1.524}
{"bond": "C6-F7", "length_angstrom": 1.375}
{"bond": "C6-O8", "length_angstrom": 1.398}
{"bond": "O8-C9", "length_angstrom": 1.373}
{"bond": "C9=O10", "length_angstrom": 1.191}
{"bond": "C9-C4", "length_angstrom": 1.516}

{"angle": "C1-C2-C3", "value_degrees": 111.1}
{"angle": "C1-C2-C4", "value_degrees": 110.3}
{"angle": "C3-C2-C4", "value_degrees": 112.9}
{"angle": "C2-C4-C5", "value_degrees": 117.2}
{"angle": "C2-C4-C9", "value_degrees": 110.7}
{"angle": "C5-C4-C9", "value_degrees": 103.6}
{"angle": "C4-C5-C6", "value_degrees": 104.4}
{"angle": "C5-C6-F7", "value_degrees": 110.4}
{"angle": "C5-C6-O8", "value_degrees": 107.5}
{"angle": "F7-C6-O8", "value_degrees": 108.0}
{"angle": "C6-O8-C9", "value_degrees": 111.2}
{"angle": "O8-C9-O10", "value_degrees": 121.6}
{"angle": "O8-C9-C4", "value_degrees": 110.2}
{"angle": "O10-C9-C4", "value_degrees": 128.2}